**Reaction thermochemistry, calculated (isolated molecules, 298.15 K, ±3 kJ/mol)**

reaction,ΔH (kJ/mol)
CC(C)(C)OB(O)Sc1nnno1 + ClCl = CC(C)(CCl)OB(O)Sc1nnno1 + Cl,-89.9
CC(C)(C)OB(O)Sc1nnno1 + C = CC + CC(C)OB(O)Sc1nnno1,60.1